Geometry, computed (gas phase, Å, at the energy minimum):

47
C15H25F3N2O2
C -0.625 0.155 1.138
C 1.687 1.121 0.471
H 1.198 -0.878 0.812
H 3.938 0.091 -1.774
C -1.347 1.472 0.858
F -2.028 -3.388 -0.475
O -0.970 -2.225 1.100
H -0.771 3.704 -2.692
H -2.492 -0.867 1.450
H -2.180 0.026 5.276
H 0.097 -1.461 -1.109
C 2.952 0.416 -1.441
H -0.319 -1.470 -3.457
C 1.929 -0.663 -1.794
O -1.482 0.112 3.382
H -2.029 2.411 -2.301
H 2.337 -1.627 -1.478
H 0.992 2.056 -2.624
N 2.982 0.637 -0.002
C 0.690 -0.029 0.341
C -0.991 2.669 -2.472
F -2.855 -3.340 1.505
C -1.223 -0.001 4.762
H -0.716 -0.943 4.992
C -0.026 1.752 -2.418
H -0.600 0.827 5.115
H 1.798 1.419 1.512
C -1.611 -0.961 0.820
H -0.019 0.022 -4.367
H -1.681 1.534 -0.174
C -0.269 0.287 -2.204
C -1.703 -3.303 0.826
H -1.901 -0.938 -0.229
H -0.689 2.321 1.042
N 1.645 -0.630 -3.238
C 0.197 -0.503 -3.437
H 2.707 1.326 -1.999
H 1.339 1.997 -0.093
C 0.552 -0.466 -1.126
F -1.002 -4.380 1.141
C -0.288 0.076 2.630
H -1.340 0.137 -2.051
H 3.703 1.310 0.222
H 2.018 -1.436 -3.715
H -2.210 1.566 1.514
H 0.257 -0.851 2.841
H 0.349 0.919 2.919

Structure: C=C[C@H]1CN[C@H]2CNC[C@@H]([C@](C)(COC)COC(F)(F)F)[C@@H]12